Computed positions (Å), displacements from the relaxed shape (Å), forces (kcal/mol/Å, ±0.2) and work on the way back, half of force times distance (kcal/mol), distorted molecules. Atoms in the order of the SMILES, hydrogens last

C=C[C@@H](OC(C)=N)c1ccncc1

atom  x (Å)   y (Å)   z (Å)   dx (Å)  dy (Å)  dz (Å)  Fx (kcal/mol/Å)  Fy (kcal/mol/Å)  Fz (kcal/mol/Å)  work (kcal/mol)
C1    0.285   3.039   -0.697  0.000   0.000   0.000   0.2              0.0              -0.1             0.0
C2    -0.669  2.149   -0.436  0.000   0.000   0.000   -16.3            6.0              5.2              0.0
C3    -0.536  0.663   -0.587  0.000   0.000   0.000   -18.6            23.5             15.7             0.0
O4    0.768   0.499   -0.991  -0.018  0.120   0.058   38.1             -97.1            -52.3            7.7
C5    0.968   -0.825  -1.635  0.000   0.000   0.000   -4.5             39.9             19.8             0.0
C6    2.408   -1.007  -1.999  0.000   0.000   0.000   -2.4             6.6              3.4              0.0
N7    -0.002  -1.623  -1.811  0.000   0.000   0.000   7.4              18.7             6.9              0.0
C8    -0.793  -0.038  0.727   0.000   0.000   0.000   -3.6             -0.4             1.3              0.0
C9    -1.873  -0.893  0.894   0.000   0.000   0.000   0.7              0.4              0.5              0.0
C10   -2.073  -1.487  2.136   0.000   0.000   0.000   -0.9             -1.0             0.0              0.0
N11   -1.276  -1.296  3.188   0.000   0.000   0.000   0.1              0.0              0.2              0.0
C12   -0.234  -0.476  3.011   0.000   0.000   0.000   0.2              0.2              0.0              0.0
C13   0.044   0.175   1.818   0.000   0.000   0.000   -0.3             -0.6             -0.1             0.0
H14   0.104   4.093   -0.555  0.000   0.000   0.000   -0.5             0.3              0.2              0.0
H15   1.256   2.732   -1.057  0.000   0.000   0.000   -0.6             0.9              0.2              0.0
H16   -1.635  2.475   -0.070  0.000   0.000   0.000   -0.2             2.5              0.3              0.0
H17   -1.251  0.295   -1.324  0.000   0.000   0.000   1.3              -0.8             -1.9             0.0
H18   2.726   -0.202  -2.659  0.000   0.000   0.000   0.0              -0.1             0.4              0.0
H19   3.021   -0.962  -1.101  0.000   0.000   0.000   0.2              0.2              0.1              0.0
H20   2.563   -1.962  -2.493  0.000   0.000   0.000   -1.2             0.3              0.2              0.0
H21   0.324   -2.466  -2.270  0.000   0.000   0.000   0.7              0.0              -0.2             0.0
H22   -2.534  -1.112  0.067   0.000   0.000   0.000   -0.2             0.1              0.1              0.0
H23   -2.910  -2.157  2.289   0.000   0.000   0.000   0.5              0.2              0.0              0.0
H24   0.405   -0.330  3.872   0.000   0.000   0.000   -0.1             -0.1             0.2              0.0
H25   0.895   0.837   1.738   0.000   0.000   0.000   0.2              0.1              -0.2             0.0

Sum of the work: 7.7 kcal/mol. Energy above the relaxed shape: 8.4 kcal/mol

OB(O)C=S

atom  x (Å)   y (Å)   z (Å)   dx (Å)  dy (Å)  dz (Å)  Fx (kcal/mol/Å)  Fy (kcal/mol/Å)  Fz (kcal/mol/Å)  work (kcal/mol)
O1    0.944   0.123   1.183   0.021   -0.031  0.021   -20.6            -0.9             -44.3            0.7
B2    -0.053  -0.014  0.186   -0.006  -0.019  -0.029  21.6             2.2              47.6             0.8
O3    -1.361  -0.185  0.475   0.013   -0.058  0.015   6.8              -0.6             -47.2            0.3
C4    0.445   -0.003  -1.278  -0.018  0.004   -0.001  14.8             -2.8             12.2             0.1
S5    -0.468  -0.195  -2.563  0.025   -0.022  0.011   -20.2            -2.3             -25.2            0.4
H6    0.587   0.152   2.059   -0.032  -0.012  -0.011  -4.3             -0.8             15.1             0.0
H7    -1.628  -0.114  1.357   -0.002  0.003   -0.026  -9.9             1.9              42.3             0.5
H8    1.507   0.074   -1.423  -0.028  -0.029  0.012   11.8             3.3              -0.4             0.2

Sum of the work: 3.0 kcal/mol. Energy above the relaxed shape: 3.1 kcal/mol

Fc1ccc(COCC(F)F)cc1

atom  x (Å)   y (Å)   z (Å)   dx (Å)  dy (Å)  dz (Å)  Fx (kcal/mol/Å)  Fy (kcal/mol/Å)  Fz (kcal/mol/Å)  work (kcal/mol)
F1    -2.736  -1.629  3.032   -0.037  0.072   0.026   -0.4             -2.6             -22.5            0.4
C2    -2.270  -1.204  1.815   -0.148  0.023   -0.075  57.6             -67.5            72.1             7.7
C3    -2.625  -0.038  1.357   -0.017  0.025   0.028   5.5              28.8             -73.2            0.7
C4    -1.931  0.323   0.156   0.061   -0.099  -0.023  -109.0           131.8            49.6             10.4
C5    -0.841  -0.260  -0.322  0.081   -0.007  0.077   -21.0            96.7             -93.7            4.8
C6    -0.259  0.304   -1.570  0.006   0.042   0.084   4.4              -30.6            -59.7            3.1
O7    1.203   0.176   -1.611  0.053   -0.058  -0.029  -17.6            66.0             47.0             3.1
C8    1.731   1.162   -0.629  0.069   -0.001  0.030   -239.9           39.0             -0.4             8.3
C9    3.001   0.996   -0.501  -0.135  0.104   0.033   329.0            -82.0            13.5             26.2
F10   3.353   -0.269  0.139   0.010   0.011   0.025   -20.9            43.4             -6.2             -0.1
F11   3.716   1.992   0.219   0.014   0.118   0.006   -40.8            -28.4            -14.3            2.0
C12   -0.487  -1.374  0.216   -0.029  0.053   0.020   117.8            -124.8           2.6              5.0
C13   -1.111  -1.810  1.309   -0.057  0.113   -0.038  4.7              -126.3           74.6             8.7
H14   -3.394  0.486   1.830   0.044   0.034   0.039   -22.7            24.7             4.5              0.0
H15   -2.368  1.380   -0.170  -0.016  0.040   0.097   33.7             -52.7            -1.8             1.4
H16   -0.478  -0.412  -2.475  0.038   -0.043  0.031   -4.6             35.5             36.6             0.3
H17   -0.751  1.337   -1.736  -0.135  0.060   0.133   33.6             -30.9            -1.5             3.3
H18   1.655   2.235   -0.967  0.137   0.045   0.045   -15.5            -22.1            -1.0             1.6
H19   1.221   1.099   0.423   0.015   0.043   0.094   12.6             -1.5             -44.0            2.0
H20   3.632   0.853   -1.438  -0.016  0.011   0.056   -29.9            13.5             18.9             -0.8
H21   0.441   -1.927  -0.219  0.054   0.015   0.021   -40.5            21.4             24.0             0.7
H22   -0.666  -2.854  1.802   0.040   -0.028  -0.022  -36.3            68.6             -25.2            1.4

Sum of the work: 90.2 kcal/mol. Energy above the relaxed shape: 87.4 kcal/mol

[SiH3]CCC1CCC1

atom  x (Å)   y (Å)   z (Å)   dx (Å)  dy (Å)  dz (Å)  Fx (kcal/mol/Å)  Fy (kcal/mol/Å)  Fz (kcal/mol/Å)  work (kcal/mol)
Si1   1.659   -1.278  2.495   -0.005  -0.033  -0.157  31.1             93.8             95.4             9.1
C2    0.413   -0.195  1.668   -0.149  -0.078  0.018   236.9            106.8            -76.5            22.5
C3    0.814   -0.208  0.126   0.043   0.048   -0.013  -89.6            138.3            84.3             -0.8
C4    0.003   0.655   -0.710  0.138   0.001   -0.051  -104.9           43.6             24.2             7.8
C5    -0.109  0.546   -2.212  0.078   0.038   -0.015  24.1             -40.8            -9.8             -0.2
C6    -1.556  0.679   -2.295  0.145   -0.115  -0.168  -131.5           136.3            84.6             24.5
C7    -1.669  0.388   -0.464  -0.010  -0.001  0.173   30.6             -36.6            -112.2           9.8
H8    1.533   -2.616  2.361   0.144   0.042   0.050   -8.2             -67.8            -15.1            2.4
H9    1.444   -0.951  4.138   -0.002  0.109   0.037   7.0              -15.0            -49.6            1.7
H10   3.162   -0.850  2.314   0.078   0.116   -0.036  -33.0            -8.9             -6.1             1.7
H11   -0.458  -0.208  2.012   0.023   0.120   0.113   -179.4           -18.2            44.0             0.7
H12   0.745   0.950   1.899   -0.002  0.032   -0.056  -12.2            -56.1            7.8              1.1
H13   0.804   -1.127  0.050   0.219   0.164   0.216   -40.8            -216.0           -64.2            29.1
H14   1.778   -0.136  -0.040  -0.037  -0.093  0.073   120.8            41.3             -1.3             4.2
H15   -0.048  1.742   -0.464  -0.103  0.044   -0.069  26.2             -14.9            3.2              1.8
H16   0.512   1.272   -2.751  0.075   0.105   0.046   -4.8             -14.5            -4.6             1.0
H17   0.051   -0.510  -2.479  0.047   0.017   0.008   20.2             6.6              -6.8             -0.5
H18   -1.935  2.099   -2.285  -0.029  0.240   -0.048  27.6             -90.9            -6.9             11.1
H19   -2.502  0.230   -2.715  -0.142  -0.007  0.074   47.4             -0.5             -10.8            3.8
H20   -2.507  0.900   0.098   -0.233  -0.046  0.032   37.0             -10.8            -10.8            4.2
H21   -1.796  -0.720  -0.677  0.061   -0.041  -0.162  -4.4             24.4             31.1             3.2

Sum of the work: 138.2 kcal/mol. Energy above the relaxed shape: 153.6 kcal/mol

O=C(O)c1ccc(-c2ccncc2)cc1

atom  x (Å)   y (Å)   z (Å)   dx (Å)  dy (Å)  dz (Å)  Fx (kcal/mol/Å)  Fy (kcal/mol/Å)  Fz (kcal/mol/Å)  work (kcal/mol)
O1    3.570   -1.931  -2.641  0.026   0.013   0.054   28.3             -2.1             -135.5           3.3
C2    3.277   -1.877  -1.539  0.004   0.021   -0.018  -27.0            3.4              139.1            1.3
O3    4.033   -2.487  -0.564  -0.007  -0.002  0.015   27.6             -14.4            -25.5            0.3
C4    2.081   -1.166  -0.962  -0.008  0.044   -0.008  25.8             -28.8            19.8             0.8
C5    1.216   -0.554  -1.820  -0.008  0.006   0.012   10.3             1.0              -24.7            0.2
C6    0.110   0.071   -1.312  0.005   -0.024  0.032   -33.6            33.9             -63.8            1.5
C7    -0.182  0.091   0.011   -0.010  -0.016  -0.016  6.8              -12.8            60.3             0.4
C8    -1.365  0.774   0.547   0.003   -0.028  0.002   -5.5             13.2             -11.3            0.2
C9    -2.093  0.282   1.612   0.006   -0.008  -0.004  -40.6            20.5             12.7             0.2
C10   -3.248  0.991   2.073   -0.032  0.011   0.005   32.0             -3.1             -10.3            0.6
N11   -3.643  2.167   1.555   0.004   0.038   0.016   -4.6             -18.1            -3.9             0.4
C12   -2.975  2.607   0.479   -0.033  -0.008  -0.036  27.1             -14.1            10.3             0.6
C13   -1.813  1.962   -0.022  0.002   -0.037  -0.009  -23.2            29.6             -2.1             0.6
C14   0.679   -0.566  0.933   -0.022  -0.018  0.035   26.2             -6.1             -73.4            1.5
C15   1.828   -1.208  0.415   0.002   -0.007  0.000   -29.4            19.7             4.8              0.1
H16   4.798   -2.914  -1.073  0.027   -0.015  -0.016  -35.8            19.7             24.3             0.8
H17   1.454   -0.571  -2.885  0.013   0.011   0.005   -5.4             2.1              7.6              0.0
H18   -0.557  0.614   -2.050  0.016   0.032   -0.020  16.0             -17.9            25.2             0.4
H19   -1.832  -0.636  2.079   -0.010  0.010   -0.001  3.4              -14.0            6.8              0.1
H20   -3.808  0.600   2.922   -0.009  0.010   0.031   2.2              4.3              -5.8             0.1
H21   -3.326  3.553   0.085   -0.031  0.005   -0.011  3.4              -1.9             -4.1             0.0
H22   -1.256  2.474   -0.810  0.026   0.014   0.023   -4.3             -8.7             3.2              0.1
H23   0.500   -0.517  1.953   -0.011  0.011   -0.008  -7.5             -0.6             39.3             0.1
H24   2.507   -1.711  1.064   0.006   -0.011  -0.029  7.8              -4.7             7.1              0.1

Sum of the work: 13.6 kcal/mol. Energy above the relaxed shape: 13.4 kcal/mol